## Computed bond dissociation enthalpies (gas phase, 298.15 K, machine-learned potential, ±0.02 eV)

### SC1C2CCC12

{"bond": "C-S", "radicals_formed": "[SH] + [CH]1C2CCC12", "bond_dissociation_enthalpy_ev": 3.494}
{"bond": "S-H", "radicals_formed": "[S]C1C2CCC12 + [H]", "bond_dissociation_enthalpy_ev": 3.596}
{"bond": "C-H", "radicals_formed": "S[C]1C2CCC12 + [H]", "bond_dissociation_enthalpy_ev": 4.310}
{"bond": "C-H", "radicals_formed": "SC1C2[CH]CC12 + [H]", "bond_dissociation_enthalpy_ev": 4.315}
{"bond": "C-H", "radicals_formed": "SC1[C]2CCC21 + [H]", "bond_dissociation_enthalpy_ev": 4.723}

### SC1CC(Cl)CN1

{"bond": "C-S", "radicals_formed": "[SH] + ClC1C[CH]NC1", "bond_dissociation_enthalpy_ev": 2.967}
{"bond": "C-Cl", "radicals_formed": "SC1C[CH]CN1 + [Cl]", "bond_dissociation_enthalpy_ev": 3.554}
{"bond": "C-H", "radicals_formed": "SC1CC(Cl)[CH]N1 + [H]", "bond_dissociation_enthalpy_ev": 3.757}
{"bond": "S-H", "radicals_formed": "[S]C1CC(Cl)CN1 + [H]", "bond_dissociation_enthalpy_ev": 3.787}
{"bond": "C-H", "radicals_formed": "S[C]1CC(Cl)CN1 + [H]", "bond_dissociation_enthalpy_ev": 3.844}
{"bond": "N-H", "radicals_formed": "SC1CC(Cl)C[N]1 + [H]", "bond_dissociation_enthalpy_ev": 4.046}
{"bond": "C-H", "radicals_formed": "SC1C[C](Cl)CN1 + [H]", "bond_dissociation_enthalpy_ev": 4.148}
{"bond": "C-H", "radicals_formed": "SC1[CH]C(Cl)CN1 + [H]", "bond_dissociation_enthalpy_ev": 4.203}

### SC1CCC2CCSC12

{"bond": "C-S", "radicals_formed": "[SH] + [CH]1CCC2CCSC12", "bond_dissociation_enthalpy_ev": 3.158}
{"bond": "S-H", "radicals_formed": "[S]C1CCC2CCSC12 + [H]", "bond_dissociation_enthalpy_ev": 3.814}
{"bond": "C-H", "radicals_formed": "S[C]1CCC2CCSC12 + [H]", "bond_dissociation_enthalpy_ev": 3.978}
{"bond": "C-H", "radicals_formed": "SC1CCC2C[CH]SC12 + [H]", "bond_dissociation_enthalpy_ev": 4.006}
{"bond": "C-H", "radicals_formed": "SC1CCC2CCS[C]12 + [H]", "bond_dissociation_enthalpy_ev": 4.050}
{"bond": "C-H", "radicals_formed": "SC1C[CH]C2CCSC12 + [H]", "bond_dissociation_enthalpy_ev": 4.198}
{"bond": "C-H", "radicals_formed": "SC1[CH]CC2CCSC12 + [H]", "bond_dissociation_enthalpy_ev": 4.212}
{"bond": "C-H", "radicals_formed": "SC1CC[C]2CCSC21 + [H]", "bond_dissociation_enthalpy_ev": 4.265}
{"bond": "C-H", "radicals_formed": "SC1CCC2[CH]CSC12 + [H]", "bond_dissociation_enthalpy_ev": 4.327}

### SC1CCCC2CCC12

{"bond": "C-S", "radicals_formed": "[SH] + [CH]1CCCC2CCC12", "bond_dissociation_enthalpy_ev": 3.179}
{"bond": "S-H", "radicals_formed": "[S]C1CCCC2CCC12 + [H]", "bond_dissociation_enthalpy_ev": 3.801}
{"bond": "C-H", "radicals_formed": "S[C]1CCCC2CCC12 + [H]", "bond_dissociation_enthalpy_ev": 3.961}
{"bond": "C-H", "radicals_formed": "SC1CC[CH]C2CCC12 + [H]", "bond_dissociation_enthalpy_ev": 4.223}
{"bond": "C-H", "radicals_formed": "SC1CCC[C]2CCC21 + [H]", "bond_dissociation_enthalpy_ev": 4.251}
{"bond": "C-H", "radicals_formed": "SC1[CH]CCC2CCC12 + [H]", "bond_dissociation_enthalpy_ev": 4.283}
{"bond": "C-H", "radicals_formed": "SC1CCCC2CC[C]12 + [H]", "bond_dissociation_enthalpy_ev": 4.297}
{"bond": "C-H", "radicals_formed": "SC1C[CH]CC2CCC12 + [H]", "bond_dissociation_enthalpy_ev": 4.305}
{"bond": "C-H", "radicals_formed": "SC1CCCC2C[CH]C12 + [H]", "bond_dissociation_enthalpy_ev": 4.374}
{"bond": "C-H", "radicals_formed": "SC1CCCC2[CH]CC12 + [H]", "bond_dissociation_enthalpy_ev": 4.409}

### SC1CCCCCC1

{"bond": "C-S", "radicals_formed": "[SH] + [CH]1CCCCCC1", "bond_dissociation_enthalpy_ev": 3.108}
{"bond": "S-H", "radicals_formed": "[S]C1CCCCCC1 + [H]", "bond_dissociation_enthalpy_ev": 3.783}
{"bond": "C-H", "radicals_formed": "S[C]1CCCCCC1 + [H]", "bond_dissociation_enthalpy_ev": 3.894}
{"bond": "C-H", "radicals_formed": "SC1[CH]CCCCC1 + [H]", "bond_dissociation_enthalpy_ev": 4.102}
{"bond": "C-H", "radicals_formed": "SC1C[CH]CCCC1 + [H]", "bond_dissociation_enthalpy_ev": 4.143}
{"bond": "C-H", "radicals_formed": "SC1CC[CH]CCC1 + [H]", "bond_dissociation_enthalpy_ev": 4.152}

### SC1CCCCCCC1

{"bond": "C-S", "radicals_formed": "[SH] + [CH]1CCCCCCC1", "bond_dissociation_enthalpy_ev": 3.107}
{"bond": "S-H", "radicals_formed": "[S]C1CCCCCCC1 + [H]", "bond_dissociation_enthalpy_ev": 3.785}
{"bond": "C-H", "radicals_formed": "S[C]1CCCCCCC1 + [H]", "bond_dissociation_enthalpy_ev": 3.890}
{"bond": "C-H", "radicals_formed": "SC1CC[CH]CCCC1 + [H]", "bond_dissociation_enthalpy_ev": 4.094}
{"bond": "C-H", "radicals_formed": "SC1C[CH]CCCCC1 + [H]", "bond_dissociation_enthalpy_ev": 4.147}
{"bond": "C-H", "radicals_formed": "SC1CCC[CH]CCC1 + [H]", "bond_dissociation_enthalpy_ev": 4.181}
{"bond": "C-H", "radicals_formed": "SC1[CH]CCCCCC1 + [H]", "bond_dissociation_enthalpy_ev": 4.192}

### SC1CCCCOC1

{"bond": "C-S", "radicals_formed": "[SH] + [CH]1CCCCOC1", "bond_dissociation_enthalpy_ev": 3.122}
{"bond": "S-H", "radicals_formed": "[S]C1CCCCOC1 + [H]", "bond_dissociation_enthalpy_ev": 3.807}
{"bond": "C-H", "radicals_formed": "S[C]1CCCCOC1 + [H]", "bond_dissociation_enthalpy_ev": 3.970}
{"bond": "C-H", "radicals_formed": "SC1CCC[CH]OC1 + [H]", "bond_dissociation_enthalpy_ev": 4.075}
{"bond": "C-H", "radicals_formed": "SC1[CH]OCCCC1 + [H]", "bond_dissociation_enthalpy_ev": 4.116}
{"bond": "C-H", "radicals_formed": "SC1[CH]CCCOC1 + [H]", "bond_dissociation_enthalpy_ev": 4.152}
{"bond": "C-H", "radicals_formed": "SC1CC[CH]COC1 + [H]", "bond_dissociation_enthalpy_ev": 4.177}
{"bond": "C-H", "radicals_formed": "SC1C[CH]CCOC1 + [H]", "bond_dissociation_enthalpy_ev": 4.186}